# Electron affinities of radicals, computed (isolated molecules, 298.15 K, ±2 kJ/mol)

radical	anion	electron affinity (kJ/mol)
[C]#Cc1ccccc1C=Nc1csnn1	[C-]#Cc1ccccc1C=Nc1csnn1	340.2
[C]#CC1CCC(Oc2ccccc2)C1	[C-]#CC1CCC(Oc2ccccc2)C1	301.5
[C]#CCC(=O)COC	[C-]#CCC(=O)COC	323.1
C#C[CH]C(=O)COC	C#C[CH-]C(=O)COC	209.9
C#CCC(=O)[CH]OC	C#CCC(=O)[CH-]OC	159.8
N#C[C]1SCC1C(F)F	N#C[C-]1SCC1C(F)F	168.4
[O]Cc1ccc(C=O)cn1	O=Cc1ccc(C[O-])nc1	243.2
NC([CH]C=O)CBr	NC([CH-]C=O)CBr	231.6
CC=CC(=O)[CH]CCO	CC=CC(=O)[CH-]CCO	229.9
CC=CC(=O)CCC[O]	CC=CC(=O)CCC[O-]	223.3
COC(=O)c1ccc2c(c1)[N]C(C(F)(F)F)=N2	COC(=O)c1ccc2nc(C(F)(F)F)[n-]c2c1	388.0